Tautomeric equilibria, calculated (gas phase, 298.15 K, machine-learned potential, ±2 kJ/mol)

tautomer A,tautomer B,ΔH (A to B) (kJ/mol),ΔG (A to B) (kJ/mol),B at equilibrium (%)
O=C(NCC(F)(F)F)OCCl,OC(=NCC(F)(F)F)OCCl,81.2,80.6,<1